A distorted molecule: calculated positions (bohr) and forces (hartree/bohr, ±0.00018); atoms in the order of the SMILES, hydrogens last

C=C(C)[C@H](c1ccccc1)c1ccc(N)cc1:

Energy above the relaxed shape: 0.2251 hartree

atom  x (bohr)  y (bohr)  z (bohr)  Fx (hartree/bohr)  Fy (hartree/bohr)  Fz (hartree/bohr)
C1    -4.116    -1.997    -3.175    -0.0068            0.0997             -0.0658
C2    -2.280    -0.243    -3.283    -0.0503            -0.0114            -0.0192
C3    -2.292    1.947     -5.075    -0.0413            0.0055             -0.0412
C4    -0.104    -0.473    -1.739    0.0978             -0.0714            -0.0849
C5    0.327     -3.158    -0.610    0.0217             0.0563             -0.0614
C6    -0.407    -3.397    1.913     0.0287             -0.0092            -0.0825
C7    0.139     -5.708    2.647     -0.0334            -0.0789            0.1547
C8    1.008     -7.824    1.250     -0.0532            0.0235             0.1646
C9    1.638     -7.204    -0.910    0.1023             -0.0573            -0.2433
C10   1.611     -4.996    -2.212    -0.0598            0.0827             0.0615
C11   0.443     1.591     -0.242    0.0248             0.0716             0.0806
C12   2.850     2.613     0.338     0.0468             0.0064             -0.0001
C13   3.338     4.578     2.070     -0.0075            0.0352             0.0246
C14   1.202     5.929     3.442     0.1296             -0.0534            -0.0504
N15   1.736     7.801     5.203     0.1291             -0.0130            -0.0903
C16   -0.921    4.777     2.789     -0.0534            -0.0003            0.0165
C17   -1.363    2.701     1.212     -0.0358            0.0203             -0.0051
H18   -4.158    -3.303    -1.884    -0.0001            -0.0765            0.0655
H19   -5.819    -1.471    -4.160    -0.0048            -0.0110            -0.0065
H20   -4.305    1.973     -6.227    0.0488             0.0036             0.0328
H21   -2.052    3.825     -3.988    0.0035             -0.0295            -0.0272
H22   -0.880    1.459     -6.685    -0.0152            0.0213             0.0314
H23   1.588     -0.285    -3.352    -0.0315            -0.0104            0.0323
H24   -1.153    -1.797    2.744     -0.0136            0.0199             0.0296
H25   -0.393    -6.062    4.941     0.0169             0.0015             -0.0624
H26   1.229     -9.568    2.170     0.0020             -0.0189            0.0043
H27   2.493     -8.611    -2.347    -0.0118            0.0020             0.0325
H28   2.149     -4.505    -4.154    -0.0013            -0.0105            0.0140
H29   4.577     1.818     -0.602    -0.0190            0.0053             0.0081
H30   5.318     5.357     2.630     -0.0324            -0.0231            -0.0206
H31   0.370     7.818     6.185     -0.1086            0.0186             0.1093
H32   3.595     7.780     6.002     -0.0501            -0.0028            -0.0155
H33   -2.471    5.458     3.804     -0.0358            0.0075             0.0103
H34   -3.386    2.255     0.938     0.0139             -0.0034            0.0038